## Effects of one substituent, calculated (isolated molecules, 298.15 K, machine-learned potential, ±0.02 eV)

### Bond dissociation enthalpy

substituent: molecule | product | bond dissociation enthalpy (eV)
formyl: CN1CCC(C=O)CC1 | CN1[CH]CC(C=O)CC1 + [H] | 3.984
acetamido: CC(=O)NC1CCN(C)CC1 | CC(=O)NC1C[CH]N(C)CC1 + [H] | 3.985
amino: CN1CCC(N)CC1 | CN1[CH]CC(N)CC1 + [H] | 3.986
hydroxy: CN1CCC(O)CC1 | CN1[CH]CC(O)CC1 + [H] | 3.986
cyano: CN1CCC(C#N)CC1 | CN1[CH]CC(C#N)CC1 + [H] | 3.988
acetoxy: CC(=O)OC1CCN(C)CC1 | CC(=O)OC1C[CH]N(C)CC1 + [H] | 3.993
methoxy: COC1CCN(C)CC1 | COC1C[CH]N(C)CC1 + [H] | 3.994
trifluoromethyl: CN1CCC(C(F)(F)F)CC1 | CN1[CH]CC(C(F)(F)F)CC1 + [H] | 3.999

### Hydrolysis of the C(=O)-O bond with O

substituent: molecule | product | reaction enthalpy (eV)
H: CCCOC(C)=O | CC(=O)O + CCCO | 0.201
methoxy: CCCOC(=O)COC | CCCO + COCC(=O)O | 0.215
tert-butyl: CCCOC(=O)CC(C)(C)C | CC(C)(C)CC(=O)O + CCCO | 0.223
hydroxy: CCCOC(=O)CO | CCCO + O=C(O)CO | 0.228
formyl: CCCOC(=O)CC=O | CCCO + O=CCC(=O)O | 0.229
carbamoyl: CCCOC(=O)CC(N)=O | CCCO + NC(=O)CC(=O)O | 0.236
4-methylphenyl: CCCOC(=O)Cc1ccc(C)cc1 | CCCO + Cc1ccc(CC(=O)O)cc1 | 0.255
nitro: CCCOC(=O)C[N+](=O)[O-] | CCCO + O=C(O)C[N+](=O)[O-] | 0.273

### Proton affinity

substituent: molecule | product | proton affinity (eV)
sulfooxy: O=CCC(=O)COS(=O)(=O)O | O=CCC(=[OH+])COS(=O)(=O)O | 8.380
azidocarbonyl: [N-]=[N+]=NC(=O)CC(=O)CC=O | [N-]=[N+]=NC(=O)CC(=[OH+])CC=O | 8.645
methylperoxy: COOCC(=O)CC=O | COOCC(=[OH+])CC=O | 8.737
carboxy: O=CCC(=O)CC(=O)O | O=CCC(=[OH+])CC(=O)O | 8.739
methoxy: COCC(=O)CC=O | COCC(=[OH+])CC=O | 8.758
hydroxymethyl: O=CCC(=O)CCO | O=CCC(=[OH+])CCO | 8.871
phenyl: O=CCC(=O)Cc1ccccc1 | O=CCC(=[OH+])Cc1ccccc1 | 8.909
benzyl: O=CCC(=O)CCc1ccccc1 | O=CCC(=[OH+])CCc1ccccc1 | 9.034